## Conformers, calculated (gas phase, atoms numbered as in the SMILES, hydrogens last, from a machine-learned potential, ±0.004 eV)

### C(=N/c1ccccc1)/[C@@]12NCO[C@H]1[C@@H]1CCC[C@H]1N2

{"conformer": "1", "shape": "C1-N2-C3-C4 125°; N2-C1-C9-N10 97°", "delta_e_ev": 0.000}
{"conformer": "2", "shape": "C1-N2-C3-C4 -64°; N2-C1-C9-N10 102°", "delta_e_ev": 0.053}
{"conformer": "3", "shape": "C1-N2-C3-C4 64°; N2-C1-C9-N10 51°", "delta_e_ev": 0.098}

### C=CCC(=O)OC[SiH3]

{"conformer": "1", "shape": "C1-C2-C3-C4 128°; C2-C3-C4-O5 13°; C3-C4-O6-C7 -179°; C4-O6-C7-Si8 179°", "delta_e_ev": 0.000}
{"conformer": "2", "shape": "C1-C2-C3-C4 117°; C2-C3-C4-O5 -124°; C3-C4-O6-C7 -179°; C4-O6-C7-Si8 176°", "delta_e_ev": 0.010}
{"conformer": "3", "shape": "C1-C2-C3-C4 121°; C2-C3-C4-O5 75°; C3-C4-O6-C7 178°; C4-O6-C7-Si8 -177°", "delta_e_ev": 0.013}
{"conformer": "4", "shape": "C1-C2-C3-C4 -130°; C2-C3-C4-O5 -18°; C3-C4-O6-C7 178°; C4-O6-C7-Si8 89°", "delta_e_ev": 0.016}
{"conformer": "5", "shape": "C1-C2-C3-C4 131°; C2-C3-C4-O5 13°; C3-C4-O6-C7 -178°; C4-O6-C7-Si8 86°", "delta_e_ev": 0.016}

18
C=CCC(=O)OC[SiH3] conformer 1, 0.000 eV
C -0.95 3.11 -1.88
C -1.29 2.30 -0.88
C -0.99 0.84 -0.87
C -0.26 0.40 0.38
O -0.14 1.05 1.39
O 0.21 -0.85 0.24
C 0.90 -1.37 1.39
Si 1.46 -3.12 0.97
H -0.43 2.74 -2.75
H -1.20 4.16 -1.87
H -1.80 2.70 -0.01
H -1.91 0.26 -0.90
H -0.40 0.55 -1.73
H 1.75 -0.72 1.64
H 0.23 -1.35 2.26
H 0.28 -3.96 0.70
H 2.34 -3.09 -0.21
H 2.19 -3.65 2.13

18
C=CCC(=O)OC[SiH3] conformer 2, 0.010 eV
C 2.70 -1.75 -0.85
C 1.81 -0.77 -0.91
C 0.48 -0.90 -1.61
C -0.68 -0.75 -0.66
O -1.55 -1.56 -0.49
O -0.62 0.43 0.00
C -1.68 0.64 0.95
Si -1.32 2.27 1.83
H 3.64 -1.62 -0.34
H 2.51 -2.71 -1.31
H 2.01 0.18 -0.44
H 0.38 -0.12 -2.36
H 0.39 -1.87 -2.09
H -1.72 -0.19 1.65
H -2.64 0.67 0.43
H -2.41 2.51 2.80
H -0.03 2.17 2.54
H -1.27 3.37 0.86

18
C=CCC(=O)OC[SiH3] conformer 3, 0.013 eV
C -2.49 -0.50 1.98
C -1.44 0.31 2.06
C -0.02 -0.13 1.87
C 0.60 0.63 0.73
O 0.95 1.78 0.79
O 0.68 -0.12 -0.38
C 1.22 0.56 -1.53
Si 1.13 -0.63 -2.98
H -2.37 -1.56 1.77
H -3.50 -0.14 2.12
H -1.59 1.37 2.27
H 0.02 -1.20 1.68
H 0.56 0.10 2.76
H 2.24 0.88 -1.32
H 0.64 1.47 -1.72
H 1.91 -1.85 -2.68
H -0.27 -0.99 -3.26
H 1.71 0.04 -4.16

18
C=CCC(=O)OC[SiH3] conformer 4, 0.016 eV
C -1.28 0.06 -3.26
C -0.40 0.65 -2.46
C 0.52 -0.10 -1.55
C 0.49 0.42 -0.13
O 0.06 1.49 0.21
O 1.05 -0.47 0.71
C 1.11 -0.06 2.10
Si -0.46 -0.56 3.02
H -1.92 0.63 -3.91
H -1.38 -1.02 -3.29
H -0.32 1.73 -2.43
H 1.56 0.00 -1.89
H 0.30 -1.16 -1.54
H 1.27 1.02 2.15
H 1.98 -0.57 2.50
H -0.57 -2.03 3.03
H -1.65 0.02 2.35
H -0.37 -0.06 4.40

### C[C@@H]1CC[C@@H](N)[C@@H]1Cc1ncccc1C(=O)Nc1ccnnc1

{"conformer": "1", "shape": "C4-C5-N6-H33 42°; C5-C7-C8-C9 168°; C7-C8-C9-N10 117°; C13-C14-C15-O16 -38°; C14-C15-N17-C18 176°", "delta_e_ev": 0.000}
{"conformer": "2", "shape": "C4-C5-N6-H33 40°; C5-C7-C8-C9 166°; C7-C8-C9-N10 116°; C13-C14-C15-O16 -32°; C14-C15-N17-C18 -180°", "delta_e_ev": 0.001}
{"conformer": "3", "shape": "C4-C5-N6-H33 65°; C5-C7-C8-C9 179°; C7-C8-C9-N10 117°; C13-C14-C15-O16 -47°; C14-C15-N17-C18 168°", "delta_e_ev": 0.112}
{"conformer": "4", "shape": "C4-C5-N6-H33 179°; C5-C7-C8-C9 66°; C7-C8-C9-N10 -90°; C13-C14-C15-O16 133°; C14-C15-N17-C18 178°", "delta_e_ev": 0.120}
{"conformer": "5", "shape": "C4-C5-N6-H33 -68°; C5-C7-C8-C9 65°; C7-C8-C9-N10 77°; C13-C14-C15-O16 126°; C14-C15-N17-C18 -178°", "delta_e_ev": 0.121}

### C[C@@H]1CC[C@H](N)[C@H]1Cc1ncccc1C(=O)Nc1ccnnc1

{"conformer": "1", "shape": "C4-C5-N6-H33 -52°; C5-C7-C8-C9 41°; C7-C8-C9-N10 62°; C13-C14-C15-O16 47°; C14-C15-N17-C18 -179°; hydrogen bond N17-H···N6 1.94 Å", "delta_e_ev": 0.000}
{"conformer": "2", "shape": "C4-C5-N6-H33 36°; C5-C7-C8-C9 -37°; C7-C8-C9-N10 100°; C13-C14-C15-O16 71°; C14-C15-N17-C18 -176°; hydrogen bond N17-H···N6 2.00 Å", "delta_e_ev": 0.038}
{"conformer": "3", "shape": "C4-C5-N6-H33 -52°; C5-C7-C8-C9 41°; C7-C8-C9-N10 62°; C13-C14-C15-O16 46°; C14-C15-N17-C18 -179°; hydrogen bond N17-H···N6 1.94 Å", "delta_e_ev": 0.078}
{"conformer": "4", "shape": "C4-C5-N6-H33 -48°; C5-C7-C8-C9 -47°; C7-C8-C9-N10 113°; C13-C14-C15-O16 103°; C14-C15-N17-C18 -174°; hydrogen bond N17-H···N6 2.16 Å", "delta_e_ev": 0.164}

### Nc1ccncc1S

{"conformer": "1", "shape": "H9-N1-C2-C3 22°; C6-C7-S8-H14 114°", "delta_e_ev": 0.000}
{"conformer": "2", "shape": "H9-N1-C2-C3 -168°; C6-C7-S8-H14 90°", "delta_e_ev": 0.030}

14
Nc1ccncc1S conformer 1, 0.000 eV
N -0.39 -1.44 1.31
C -0.21 -0.34 0.51
C -0.44 0.96 0.98
C -0.20 2.03 0.15
N 0.25 1.93 -1.11
C 0.48 0.69 -1.55
C 0.27 -0.46 -0.80
S 0.52 -2.05 -1.54
H -1.01 -1.33 2.10
H -0.51 -2.31 0.81
H -0.80 1.12 1.99
H -0.37 3.04 0.51
H 0.85 0.59 -2.56
H 1.57 -2.42 -0.79

14
Nc1ccncc1S conformer 2, 0.030 eV
N -0.53 -1.05 -1.65
C -0.05 -0.47 -0.51
C 1.20 -0.82 0.01
C 1.63 -0.25 1.20
N 0.92 0.63 1.91
C -0.27 0.96 1.41
C -0.80 0.46 0.22
S -2.41 0.97 -0.32
H -1.34 -0.62 -2.07
H 0.12 -1.48 -2.27
H 1.83 -1.53 -0.51
H 2.60 -0.52 1.60
H -0.86 1.67 1.99
H -2.02 2.04 -1.02

### C=C(/C=C\C(=O)OC)c1ccccc1

{"conformer": "1", "shape": "C1-C2-C3-C4 157°; C3-C4-C5-O6 134°; C4-C5-O7-C8 174°; C1-C2-C9-C10 -43°", "delta_e_ev": 0.000}
{"conformer": "2", "shape": "C1-C2-C3-C4 155°; C3-C4-C5-O6 -47°; C4-C5-O7-C8 -179°; C1-C2-C9-C10 132°", "delta_e_ev": 0.035}
{"conformer": "3", "shape": "C1-C2-C3-C4 58°; C3-C4-C5-O6 -136°; C4-C5-O7-C8 -178°; C1-C2-C9-C10 33°", "delta_e_ev": 0.070}